**Proton affinities, calculated (isolated molecules, 298.15 K, machine-learned potential, ±2 kJ/mol)**

**O=C(O)c1ncccc1C(F)(F)F**

ion formed,atom,proton affinity (kJ/mol)
O=C(O)c1[nH+]cccc1C(F)(F)F,N,888
OC(=[OH+])c1ncccc1C(F)(F)F,O,831

**C#CCCC=NC**

ion formed,atom,proton affinity (kJ/mol)
C#CCCC=[NH+]C,N,946

**COC(=O)C1CCC(N)CC1**

ion formed,atom,proton affinity (kJ/mol)
COC(=O)C1CCC([NH3+])CC1,N,938
COC(=[OH+])C1CCC(N)CC1,O,860

**C=CC(SC#N)c1ccc(C(F)(F)F)cc1**

ion formed,atom,proton affinity (kJ/mol)
C=CC(SC#[NH+])c1ccc(C(F)(F)F)cc1,N,813

**Nc1ccc(C=CC(=O)CC(F)F)cc1**

ion formed,atom,proton affinity (kJ/mol)
Nc1ccc(C=CC(=[OH+])CC(F)F)cc1,O,930
[NH3+]c1ccc(C=CC(=O)CC(F)F)cc1,N,861

**CSc1ccc(S(C)(=O)=O)cn1**

ion formed,atom,proton affinity (kJ/mol)
CSc1ccc(S(C)(=O)=O)c[nH+]1,N,904
CSc1ccc(S(C)(=O)=[OH+])cn1,O,824
C[SH+]c1ccc(S(C)(=O)=O)cn1,S,801